Conformers (calculated, isolated molecules, atoms numbered as in the SMILES, hydrogens last, machine-learned potential, ±0.4 kJ/mol):

**CSC#C[C@@H]1[C@@H](Cl)[C@@H](C(=O)OB(O)O)CS[C@H]2CCCC[C@]21O**

conformer: shape | relative energy (kJ/mol)
1: C6-C8-C9-O10 126°; C8-C9-O11-B12 176°; C9-O11-B12-O13 -178°; O11-B12-O13-H30 1°; O11-B12-O14-H31 1°; S16 on C17 axial; O23 on C22 axial; C5 on C22 equatorial; hydrogen bond O14-H···O10 1.91 Å | 0.00
2: C6-C8-C9-O10 -64°; C8-C9-O11-B12 -175°; C9-O11-B12-O13 -1°; O11-B12-O13-H30 -1°; O11-B12-O14-H31 180°; S16 on C17 axial; O23 on C22 axial; C5 on C22 equatorial; hydrogen bond O13-H···O10 1.88 Å | 1.41
3: C6-C8-C9-O10 127°; C8-C9-O11-B12 175°; C9-O11-B12-O13 -178°; O11-B12-O13-H30 1°; O11-B12-O14-H31 1°; S16 on C17 axial; O23 on C22 axial; C5 on C22 equatorial; hydrogen bond O14-H···O10 1.91 Å | 1.92
4: C6-C8-C9-O10 67°; C8-C9-O11-B12 -45°; C9-O11-B12-O13 -12°; O11-B12-O13-H30 -178°; O11-B12-O14-H31 -2° | 45.58

**C#CCCC(OC)(OC)[Si](C)(C)C**

1: C2-C3-C4-C5 176°; C3-C4-C5-O6 -65°; C4-C5-O6-C7 -177°; C4-C5-O8-C9 54°; C4-C5-Si10-C11 155° | 0.00
2: C2-C3-C4-C5 -176°; C3-C4-C5-O6 -175°; C4-C5-O6-C7 -54°; C4-C5-O8-C9 178°; C4-C5-Si10-C11 82° | 0.05
3: C2-C3-C4-C5 -102°; C3-C4-C5-O6 -62°; C4-C5-O6-C7 -179°; C4-C5-O8-C9 55°; C4-C5-Si10-C11 -76° | 5.69
4: C2-C3-C4-C5 178°; C3-C4-C5-O6 -161°; C4-C5-O6-C7 180°; C4-C5-O8-C9 -62°; C4-C5-Si10-C11 72° | 6.00
5: C2-C3-C4-C5 177°; C3-C4-C5-O6 158°; C4-C5-O6-C7 180°; C4-C5-O8-C9 63°; C4-C5-Si10-C11 164° | 6.09

**NN1CCO[C@@H](O)C1**

1: H9-N1-N2-C3 40°; O5-C6-O7-H16 91°; N1 on N2 equatorial; O7 on C6 axial | 0.00
2: H9-N1-N2-C3 162°; O5-C6-O7-H16 -55°; N1 on N2 equatorial; O7 on C6 equatorial | 4.96
3: H9-N1-N2-C3 76°; O5-C6-O7-H16 -56°; N1 on N2 equatorial; O7 on C6 equatorial | 5.78
4: H9-N1-N2-C3 -39°; O5-C6-O7-H16 56°; N1 on N2 equatorial; O7 on C6 equatorial | 6.90
5: H9-N1-N2-C3 -94°; O5-C6-O7-H16 -54°; N1 on N2 axial; O7 on C6 axial; hydrogen bond N1-H···O7 2.14 Å | 7.73

**C#CC[C@@]12OCC[C@@H]1[C@@H](O)CCS2**

1: C2-C3-C4-O5 -73°; C8-C9-O10-H23 -41°; C3 on C4 axial; O5 on C4 equatorial; C7 on C8 axial; O10 on C9 axial | 0.00
2: C2-C3-C4-O5 172°; C8-C9-O10-H23 56°; C3 on C4 axial; O5 on C4 equatorial; C7 on C8 axial; O10 on C9 axial | 5.01
3: C2-C3-C4-O5 59°; C8-C9-O10-H23 -176°; C3 on C4 axial; O5 on C4 equatorial; C7 on C8 axial; O10 on C9 axial | 11.98
4: C2-C3-C4-O5 -169°; C8-C9-O10-H23 -179°; C3 on C4 equatorial; O5 on C4 axial; C7 on C8 equatorial; O10 on C9 equatorial | 12.23